Proton affinities, computed (gas phase, 298.15 K, ±2 kJ/mol):

C#CCOC(=O)CNC(C)=O

ion formed,atom,proton affinity (kJ/mol)
C#CCOC(=O)CNC(C)=[OH+],O,903

C#CCOC(=O)CO

ion formed,atom,proton affinity (kJ/mol)
C#CCOC(=[OH+])CO,O,829
C#CC[OH+]C(=O)CO,O,753

C#CCOC(=O)COC(C)=O

ion formed,atom,proton affinity (kJ/mol)
C#CCOC(=[OH+])COC(C)=O,O,850
C#CCOC(=O)COC(C)=[OH+],O,849
C#CCOC(=O)C[OH+]C(C)=O,O,777

C#CCOC(=O)CO[N+](=O)[O-]

ion formed,atom,proton affinity (kJ/mol)
C#CCOC(=[OH+])CO[N+](=O)[O-],O,791
C#CC[OH+]C(=O)CO[N+](=O)[O-],O,719

C#CCOC(=O)CS(C)(=O)=O

ion formed,atom,proton affinity (kJ/mol)
C#CCOC(=[OH+])CS(C)(=O)=O,O,832
C#CCOC(=O)CS(C)(=O)=[OH+],O,828

C#CCOC(=O)C[N+](=O)[O-]

ion formed,atom,proton affinity (kJ/mol)
C#CCOC(=[OH+])C[N+](=O)[O-],O,802

C#CCOC(=O)Cc1ccccc1

ion formed,atom,proton affinity (kJ/mol)
C#CCOC(=[OH+])Cc1ccccc1,O,854
C#CC[OH+]C(=O)Cc1ccccc1,O,777

C=C(C)CC(=O)OCC

ion formed,atom,proton affinity (kJ/mol)
C=C(C)CC(=[OH+])OCC,O,863
C=C(C)CC(=O)[OH+]CC,O,784

C=C(C)CC(=O)OCCF

ion formed,atom,proton affinity (kJ/mol)
C=C(C)CC(=[OH+])OCCF,O,852

C=C(C)COC(=O)CC#CC

ion formed,atom,proton affinity (kJ/mol)
C=C(C)COC(=[OH+])CC#CC,O,867
C=C(C)C[OH+]C(=O)CC#CC,O,794

C=C(C)COC(=O)CC(=O)O

ion formed,atom,proton affinity (kJ/mol)
C=C(C)COC(=[OH+])CC(=O)O,O,871

C=C(C)COC(=O)CCO

ion formed,atom,proton affinity (kJ/mol)
C=C(C)COC(=[OH+])CCO,O,877
C=C(C)C[OH+]C(=O)CCO,O,816